**Computed bonds broken and formed (isolated molecules, 298.15 K, bond dissociation enthalpies in kJ/mol, from a machine-learned potential, ±2 kJ/mol)**

COC(=O)C1CC(C(F)(F)F)C(=O)O1 + hydrogen ([H][H]) -> O=C(O)C1CC(C(F)(F)F)C(=O)O1 + methane (C): ΔH -91 kJ/mol
  broken: O-C in COC(=O)C1CC(C(F)(F)F)C(=O)O1 381, H-H in hydrogen ([H][H]) 435
  formed: O-H in O=C(O)C1CC(C(F)(F)F)C(=O)O1 469, C-H in methane (C) 438